**Calculated reaction thermochemistry (gas phase, 298.15 K, machine-learned potential, ±0.02 eV)**

| reaction | type | ΔH (eV) | ΔG (eV) | log10 K |
| --- | --- | --- | --- | --- |
| [N-]=[N+]=NC=CCCl + Br → [N-]=[N+]=NCC(Br)CCl | addition of hydrogen bromide to the C=C bond | -0.602 | -0.120 | 2.0 |
| FC(F)C1CS1 + OO → O=S1CC1C(F)F + O | oxidation of the sulfur atom with hydrogen peroxide | -2.071 | -2.023 | 34.2 |